## Computed electron affinities of radicals (gas phase, 298.15 K, ±3 kJ/mol)

radical                                             anion                                                electron affinity (kJ/mol)
CSc1snnc1[N]S(=O)(=O)c1nn[nH]n1                     CSc1snnc1[N-]S(=O)(=O)c1nn[nH]n1                     352.5
CSc1snnc1NS(=O)(=O)C1=N[N]N=N1                      CSc1snnc1NS(=O)(=O)c1nn[n-]n1                        484.5
C[Si](C)(C)C(=Nc1ccnc(C([NH])=O)c1)c1ccccc1         C[Si](C)(C)C(=Nc1ccnc(C([NH-])=O)c1)c1ccccc1         299.9
C[Si](C)(C)C(=O)c1cc([C](C2CCCC2)S(C)(=O)=O)ncn1    C[Si](C)(C)C(=O)c1cc([C-](C2CCCC2)S(C)(=O)=O)ncn1    297.3
[CH2]S(=O)(=O)C(c1cc(C(=O)[Si](C)(C)C)ncn1)C1CCCC1  [CH2-]S(=O)(=O)C(c1cc(C(=O)[Si](C)(C)C)ncn1)C1CCCC1  256.1
C[Si](C)(C)[C](C(=O)c1cnns1)c1c(F)cnnc1C(F)(F)F     C[Si](C)(C)[C-](C(=O)c1cnns1)c1c(F)cnnc1C(F)(F)F     346.7
C[Si](C)(C)C(O)Cc1ccnc([NH])c1C(=O)O                C[Si](C)(C)C(O)Cc1ccnc([NH-])c1C(=O)O                320.5
C[Si](C)(C)C(O)Cc1ccnc(N)c1C([O])=O                 C[Si](C)(C)C(O)Cc1ccnc(N)c1C(=O)[O-]                 416.4
C[Si](C)(C)C1(CCO)CCC([N]C(=O)NC2CCCOCC2)C1         C[Si](C)(C)C1(CCO)CCC([N-]C(=O)NC2CCCOCC2)C1         278.2
C[Si](C)(C)C1(CCO)CCC(NC(=O)[N]C2CCCOCC2)C1         C[Si](C)(C)C1(CCO)CCC(NC(=O)[N-]C2CCCOCC2)C1         280.8
C[Si](C)(C)C1([N]C(=O)c2nc(S)no2)CC2CCCNC2C1        C[Si](C)(C)C1([N-]C(=O)c2nc(S)no2)CC2CCCNC2C1        326.2
C[Si](C)(C)C1(NC(=O)c2nc([S])no2)CC2CCCNC2C1        C[Si](C)(C)C1(NC(=O)c2nc([S-])no2)CC2CCCNC2C1        309.5